Distorted molecules: calculated positions (Å), displacements from the relaxed shape (Å), forces (kcal/mol/Å, ±0.2) and work on the way back, half of force times distance (kcal/mol); atoms in the order of the SMILES, hydrogens last

# C/N=N/Cc1ccccc1

atom x y z dx dy dz Fx Fy Fz work
C1 3.415 1.131 -0.757 0.000 0.000 0.000 57.1 37.3 -43.5 0.0
N2 2.471 1.482 0.160 0.143 0.339 -0.057 -120.6 -170.2 72.4 39.5
N3 1.850 0.016 0.408 0.000 0.000 0.000 32.7 121.9 -4.4 0.0
C4 0.731 0.042 1.367 0.000 0.000 0.000 10.9 13.4 -6.4 0.0
C5 -0.548 -0.250 0.632 0.000 0.000 0.000 -1.8 -0.4 -2.2 0.0
C6 -1.089 -1.533 0.607 0.000 0.000 0.000 1.1 0.5 0.8 0.0
C7 -2.256 -1.793 -0.103 0.000 0.000 0.000 -0.2 0.3 -0.1 0.0
C8 -2.890 -0.770 -0.798 0.000 0.000 0.000 -0.6 -1.0 -0.3 0.0
C9 -2.353 0.512 -0.784 0.000 0.000 0.000 0.2 0.5 0.5 0.0
C10 -1.186 0.769 -0.074 0.000 0.000 0.000 0.1 -0.1 -0.1 0.0
H11 3.139 1.800 -1.570 0.000 0.000 0.000 16.3 1.5 -16.9 0.0
H12 3.606 0.126 -1.133 0.000 0.000 0.000 -13.6 -2.5 11.8 0.0
H13 4.301 1.541 -0.276 0.000 0.000 0.000 18.8 1.1 -14.1 0.0
H14 0.693 1.016 1.856 0.000 0.000 0.000 -1.9 -1.5 1.8 0.0
H15 0.928 -0.737 2.101 0.000 0.000 0.000 1.0 -0.9 0.9 0.0
H16 -0.596 -2.329 1.149 0.000 0.000 0.000 0.0 -0.1 -0.1 0.0
H17 -2.669 -2.792 -0.111 0.000 0.000 0.000 -0.1 -0.1 0.0 0.0
H18 -3.800 -0.972 -1.347 0.000 0.000 0.000 0.4 0.2 0.0 0.0
H19 -2.843 1.311 -1.323 0.000 0.000 0.000 0.1 -0.1 0.1 0.0
H20 -0.764 1.766 -0.064 0.000 0.000 0.000 0.3 0.2 -0.1 0.0

Sum of the work: 39.5 kcal/mol. Energy above the relaxed shape: 57.9 kcal/mol

# O=C(/C=C(\O)Br)C[C@@H]1CO1

atom x y z dx dy dz Fx Fy Fz work
O1 0.109 -1.035 2.088 -0.001 -0.013 0.022 -6.4 -0.3 0.3 0.0
C2 -0.172 -0.527 0.993 -0.026 -0.013 0.031 23.9 18.7 -0.1 0.4
C3 -0.621 -1.266 -0.134 0.016 0.028 0.013 -21.3 -37.0 -14.9 0.8
C4 -0.854 -2.608 0.053 -0.035 0.019 0.007 13.0 1.1 -2.2 0.2
O5 -0.589 -3.252 1.170 -0.005 0.007 0.006 -21.9 -25.4 -35.4 0.1
Br6 -1.458 -3.728 -1.355 -0.009 0.003 -0.021 2.7 8.0 9.9 0.1
C7 0.071 0.945 0.779 0.019 -0.025 0.017 -34.4 26.0 1.4 0.6
C8 0.862 1.300 -0.439 -0.022 0.010 0.010 21.4 -17.0 0.5 0.3
C9 0.698 2.518 -1.204 0.034 0.004 0.009 -36.2 10.4 4.1 0.6
O10 0.204 1.238 -1.700 -0.003 -0.014 0.009 2.8 14.0 2.1 0.1
H11 -0.817 -0.851 -1.115 0.031 -0.017 -0.019 1.6 5.0 9.0 0.1
H12 -0.272 -2.570 1.769 -0.014 -0.032 -0.023 13.8 26.0 27.7 0.8
H13 0.504 1.367 1.682 -0.016 0.001 0.020 4.7 -1.6 0.4 0.0
H14 -0.924 1.448 0.645 0.004 0.012 0.004 13.6 -10.7 4.3 0.0
H15 1.850 0.867 -0.473 -0.023 0.021 0.002 5.2 -4.8 0.5 0.1
H16 1.498 2.967 -1.777 0.017 0.014 -0.007 1.5 -3.3 2.1 0.0
H17 -0.119 3.193 -0.872 0.003 0.002 0.029 15.8 -9.1 -9.7 0.1

Sum of the work: 4.6 kcal/mol. Energy above the relaxed shape: 4.5 kcal/mol

# CN(Cc1ccc([N+](=O)[O-])cc1)C(=O)CO

atom x y z dx dy dz Fx Fy Fz work
C1 1.866 -0.757 -1.359 -0.013 0.015 -0.002 -18.4 -26.0 2.5 0.1
N2 0.726 0.073 -1.688 -0.017 -0.001 -0.025 40.8 4.5 6.5 0.4
C3 -0.543 -0.543 -1.462 0.032 -0.027 0.011 -32.9 30.0 -10.4 1.0
C4 -0.942 -0.615 -0.018 -0.006 0.025 -0.003 7.3 -30.5 15.9 0.4
C5 -1.198 0.550 0.739 0.006 0.040 0.007 5.0 -44.8 2.4 0.9
C6 -1.480 0.408 2.086 0.032 -0.011 0.006 -10.3 33.5 6.8 0.3
C7 -1.539 -0.858 2.657 0.011 -0.020 -0.011 -7.0 56.8 28.1 0.8
N8 -1.856 -0.936 4.091 0.019 0.006 -0.005 -12.6 -60.9 -2.9 0.3
O9 -2.106 0.067 4.693 -0.013 -0.028 -0.011 0.0 32.0 13.4 0.5
O10 -1.942 -2.081 4.582 -0.033 -0.021 -0.006 8.2 22.9 -11.3 0.3
C11 -1.324 -1.967 1.951 -0.030 0.030 -0.006 18.3 -82.0 -10.0 1.5
C12 -0.981 -1.899 0.609 0.002 -0.013 0.003 -9.7 56.2 -2.7 0.4
C13 0.859 1.416 -1.889 0.025 0.013 0.004 -54.4 0.8 2.0 0.7
O14 -0.171 2.120 -1.953 -0.021 -0.008 0.046 34.4 -6.0 -2.1 0.4
C15 2.232 2.058 -2.040 0.015 0.033 0.001 -8.4 -17.5 6.6 0.3
O16 2.088 3.411 -2.333 0.000 0.027 -0.001 -21.3 -4.2 4.2 0.1
H17 1.948 -1.008 -0.294 0.045 0.016 0.002 -8.4 1.0 -3.2 0.2
H18 2.757 -0.288 -1.618 -0.051 -0.010 0.002 33.7 20.1 -11.8 1.0
H19 1.820 -1.685 -1.947 0.011 0.010 -0.015 -1.7 4.1 6.5 0.0
H20 -1.261 0.090 -1.993 0.029 -0.030 -0.005 -0.8 -3.4 2.3 0.0
H21 -0.582 -1.510 -1.936 -0.009 -0.010 0.008 5.7 -10.5 -0.8 0.0
H22 -1.143 1.492 0.268 0.029 0.016 0.023 -0.7 21.1 -8.5 -0.1
H23 -1.711 1.322 2.672 0.013 0.029 -0.003 6.2 -22.5 -6.2 0.3
H24 -1.325 -2.955 2.458 0.011 -0.003 0.002 -3.8 21.5 -8.5 0.1
H25 -0.774 -2.786 0.064 0.007 -0.006 0.032 3.2 -12.1 -10.0 0.1
H26 2.762 1.513 -2.816 -0.002 -0.003 0.024 4.7 2.5 -7.9 0.1
H27 2.765 1.835 -1.105 -0.011 -0.050 0.005 2.0 12.1 -0.5 0.3
H28 1.103 3.532 -2.326 -0.031 -0.018 0.008 20.9 1.4 -0.1 0.3

Sum of the work: 10.6 kcal/mol. Energy above the relaxed shape: 10.6 kcal/mol